Bond dissociation enthalpies (computed, isolated molecules, 298.15 K, machine-learned potential, ±0.4 kcal/mol)

O=C(O)CC1COCO1:

bond	radicals formed	bond dissociation enthalpy (kcal/mol)
C-O	O=[C]CC1COCO1 + hydroxyl radical, [OH]	109.9
C-C	O=[C]O + [CH2]C1COCO1	94.1
C-C	[CH2]C(=O)O + [CH]1COCO1	83.9
O-H	[O]C(=O)CC1COCO1 + hydrogen atom, [H]	110.8
C-H	O=C(O)[CH]C1COCO1 + hydrogen atom, [H]	96.0
C-H	O=C(O)C[C]1COCO1 + hydrogen atom, [H]	95.2
C-H	O=C(O)CC1[CH]OCO1 + hydrogen atom, [H]	95.8
C-H	O=C(O)CC1CO[CH]O1 + hydrogen atom, [H]	94.1

OB(O)C1COCO1:

bond	radicals formed	bond dissociation enthalpy (kcal/mol)
B-O	hydroxyl radical, [OH] + O[B]C1COCO1	151.1
C-B	O[B]O + [CH]1COCO1	99.1
O-H	[O]B(O)C1COCO1 + hydrogen atom, [H]	115.2
C-H	OB(O)[C]1COCO1 + hydrogen atom, [H]	84.4
C-H	OB(O)C1[CH]OCO1 + hydrogen atom, [H]	94.4
C-H	OB(O)C1CO[CH]O1 + hydrogen atom, [H]	93.3

OC1COCO1:

bond	radicals formed	bond dissociation enthalpy (kcal/mol)
C-O	hydroxyl radical, [OH] + [CH]1COCO1	99.5
O-H	[O]C1COCO1 + hydrogen atom, [H]	106.5
C-H	O[C]1COCO1 + hydrogen atom, [H]	97.6
C-H	OC1[CH]OCO1 + hydrogen atom, [H]	96.1
C-H	OC1CO[CH]O1 + hydrogen atom, [H]	95.2

OCC1COCO1:

bond	radicals formed	bond dissociation enthalpy (kcal/mol)
C-O	hydroxyl radical, [OH] + [CH2]C1COCO1	96.4
C-C	[CH2]O + [CH]1COCO1	85.5
O-H	[O]CC1COCO1 + hydrogen atom, [H]	106.4
C-H	O[CH]C1COCO1 + hydrogen atom, [H]	95.3
C-H	OC[C]1COCO1 + hydrogen atom, [H]	95.3
C-H	OCC1[CH]OCO1 + hydrogen atom, [H]	95.6
C-H	OCC1CO[CH]O1 + hydrogen atom, [H]	93.8

OCCC1COCO1:

bond	radicals formed	bond dissociation enthalpy (kcal/mol)
C-O	hydroxyl radical, [OH] + [CH2]CC1COCO1	95.8
C-C	[CH2]O + [CH2]C1COCO1	89.0
C-C	[CH2]CO + [CH]1COCO1	88.8
O-H	[O]CCC1COCO1 + hydrogen atom, [H]	106.0
C-H	O[CH]CC1COCO1 + hydrogen atom, [H]	93.7
C-H	OC[CH]C1COCO1 + hydrogen atom, [H]	101.2
C-H	OCC[C]1COCO1 + hydrogen atom, [H]	95.1
C-H	OCCC1[CH]OCO1 + hydrogen atom, [H]	95.6
C-H	OCCC1CO[CH]O1 + hydrogen atom, [H]	93.9

SC1COCO1:

bond	radicals formed	bond dissociation enthalpy (kcal/mol)
C-S	sulfanyl radical, [SH] + [CH]1COCO1	72.1
S-H	[S]C1COCO1 + hydrogen atom, [H]	88.0
C-H	S[C]1COCO1 + hydrogen atom, [H]	93.9
C-H	SC1[CH]OCO1 + hydrogen atom, [H]	94.4
C-H	SC1CO[CH]O1 + hydrogen atom, [H]	94.7

BrC1=NOCC1:

bond	radicals formed	bond dissociation enthalpy (kcal/mol)
C-Br	bromine atom, [Br] + [C]1=NOCC1	80.7
C-H	BrC1=NO[CH]C1 + hydrogen atom, [H]	93.7
C-H	BrC1=NOC[CH]1 + hydrogen atom, [H]	83.9

C#CC1=NOCC1:

bond	radicals formed	bond dissociation enthalpy (kcal/mol)
C-C	[C]#C + [C]1=NOCC1	139.1
C-H	[C]#CC1=NOCC1 + hydrogen atom, [H]	130.8
C-H	C#CC1=NO[CH]C1 + hydrogen atom, [H]	93.5
C-H	C#CC1=NOC[CH]1 + hydrogen atom, [H]	83.9